Computed reaction enthalpies from bond strengths (isolated molecules, 298.15 K, bond dissociation enthalpies in kJ/mol, from a machine-learned potential, ±2 kJ/mol)

NC(=O)c1ncccn1 + methane (C) -> Cc1ncccn1 + formamide (NC=O); broken C-C in NC(=O)c1ncccn1 402.1, C-H in methane (C) 438.0; formed C-C in Cc1ncccn1 429.3, C-H in formamide (NC=O) 392.6; ΔH 840.1 - 821.9 = 18.2 kJ/mol

CC(C)(C)CC=N + bromine (BrBr) -> N=CBr + CC(C)(C)CBr; broken C-C in CC(C)(C)CC=N 372.5, Br-Br in bromine (BrBr) 192.5; formed C-Br in N=CBr 298.2, C-Br in CC(C)(C)CBr 302.6; ΔH 565.0 - 600.8 = -35.8 kJ/mol